Computed positions (Å), relaxed molecules. Atoms in the order of the SMILES, hydrogens last

atom x y z
C1 1.487 1.319 -3.922
O2 1.721 0.838 -2.591
C3 0.646 0.877 -1.793
O4 -0.433 1.281 -2.140
C5 0.991 0.361 -0.417
C6 -0.224 0.012 0.395
N7 -0.547 -1.211 0.502
C8 -1.721 -1.518 1.296
S9 -1.354 -1.641 3.063
C10 -0.317 -3.114 3.018
O11 -0.942 0.984 0.997
C12 -0.534 2.342 0.887
H13 1.173 2.359 -3.897
H14 0.718 0.724 -4.404
H15 2.435 1.215 -4.437
H16 1.583 -0.543 -0.524
H17 1.617 1.108 0.074
H18 -2.114 -2.477 0.967
H19 -2.502 -0.762 1.212
H20 -0.881 -3.970 2.653
H21 0.006 -3.309 4.038
H22 0.553 -2.948 2.388
H23 -1.291 2.914 1.412
H24 0.429 2.501 1.374
H25 -0.498 2.658 -0.152

SMILES: COC(=O)C/C(=N/CSC)OC

atom x y z
C1 2.176 0.363 2.238
C2 1.298 -0.511 1.389
O3 1.718 -1.492 0.810
C4 -0.150 -0.152 1.243
C5 -0.982 -0.944 0.275
C6 -0.768 -0.479 -1.123
C7 0.049 -0.897 -2.122
C8 -0.172 -0.007 -3.222
C9 -1.102 0.882 -2.802
O10 -1.478 0.615 -1.521
N11 -0.548 0.824 1.971
O12 -1.895 1.102 1.791
H13 3.161 -0.088 2.299
H14 2.245 1.354 1.791
H15 1.747 0.490 3.230
H16 -2.032 -0.863 0.542
H17 -0.666 -1.983 0.337
H18 0.731 -1.727 -2.066
H19 0.295 -0.032 -4.190
H20 -1.588 1.719 -3.268
H21 -2.040 1.832 2.397

SMILES: CC(=O)/C(Cc1ccco1)=N/O

atom x y z
O1 -0.916 1.793 -1.756
B2 -0.286 1.101 -0.773
O3 0.588 1.749 0.045
C4 -0.604 -0.426 -0.635
C5 0.007 -1.155 0.267
C6 0.659 -1.799 1.194
Br7 -0.021 -1.952 2.956
H8 -0.664 2.719 -1.761
H9 0.972 1.175 0.712
H10 -1.331 -0.898 -1.286
H11 1.597 -2.305 1.036

SMILES: OB(O)C=C=CBr